Calculated positions (Å) and forces (eV/Å, ±0.009), a distorted molecule. Atoms in the order of the SMILES, hydrogens last

**NC[C@@H]1N[C@@H]1c1ccc(C(F)(F)F)cc1**

Energy above the relaxed shape: 0.380 eV

26
positions, forces
N -2.932 -0.858 0.529 1.285 1.461 -0.302
C -2.067 -1.804 -0.178 -0.133 0.289 -0.616
C -1.852 -1.307 -1.593 0.010 0.575 -0.393
N -0.650 -1.754 -2.299 0.423 1.083 1.897
C -0.745 -0.300 -1.882 -0.834 -1.407 -0.483
C 0.170 0.213 -0.851 1.117 -1.093 0.425
C 0.031 1.508 -0.395 -0.125 1.237 0.715
C 0.874 2.019 0.637 -1.514 -0.522 -1.830
C 1.841 1.204 1.149 1.479 -0.016 0.989
C 2.780 1.760 2.224 -1.219 -0.346 -1.139
F 3.396 0.799 2.900 0.316 -0.030 0.106
F 2.071 2.480 3.094 0.237 0.359 0.310
F 3.703 2.554 1.667 0.117 0.017 0.362
C 2.057 -0.087 0.689 -2.839 0.788 -1.850
C 1.205 -0.602 -0.316 0.172 -0.060 0.289
H -2.360 0.003 0.753 -0.962 -1.308 -0.274
H -3.207 -1.255 1.403 -0.174 -0.144 0.589
H -1.106 -1.987 0.284 0.378 0.088 0.185
H -2.566 -2.757 -0.217 -0.294 -0.393 -0.063
H -2.777 -1.185 -2.184 0.554 -0.021 0.408
H -0.762 -1.826 -3.276 -0.420 -0.067 -1.164
H -0.962 0.413 -2.667 -0.090 -0.065 -0.090
H -0.783 2.138 -0.820 0.773 -0.431 0.411
H 0.729 3.027 0.951 0.045 0.439 0.345
H 2.769 -0.666 1.136 1.788 -1.464 0.888
H 1.311 -1.649 -0.678 -0.091 1.028 0.280